Conformers (calculated, isolated molecules, atoms numbered as in the SMILES, hydrogens last, from a machine-learned potential, ±0.4 kJ/mol)

COCC(=O)NCc1ccccc1

conformer: shape | energy above the lowest (kJ/mol)
- 1: C1-O2-C3-C4 180°; O2-C3-C4-O5 -180°; C3-C4-N6-C7 -177°; C4-N6-C7-C8 92°; N6-C7-C8-C9 106° | 0.0
- 2: C1-O2-C3-C4 179°; O2-C3-C4-O5 176°; C3-C4-N6-C7 176°; C4-N6-C7-C8 -96°; N6-C7-C8-C9 -110° | 0.1
- 3: C1-O2-C3-C4 78°; O2-C3-C4-O5 -158°; C3-C4-N6-C7 -172°; C4-N6-C7-C8 90°; N6-C7-C8-C9 104° | 0.8
- 4: C1-O2-C3-C4 -83°; O2-C3-C4-O5 166°; C3-C4-N6-C7 -174°; C4-N6-C7-C8 90°; N6-C7-C8-C9 107° | 2.4
- 5: C1-O2-C3-C4 179°; O2-C3-C4-O5 179°; C3-C4-N6-C7 179°; C4-N6-C7-C8 160°; N6-C7-C8-C9 -83° | 3.5

COC[C@@H](C)CC(=O)O

- 1: C1-O2-C3-C4 -180°; O2-C3-C4-C5 -64°; C3-C4-C6-C7 67°; C4-C6-C7-O8 10°; C6-C7-O9-H21 -178° | 0.0
- 2: C1-O2-C3-C4 179°; O2-C3-C4-C5 -65°; C3-C4-C6-C7 166°; C4-C6-C7-O8 -18°; C6-C7-O9-H21 177° | 1.4
- 3: C1-O2-C3-C4 -179°; O2-C3-C4-C5 177°; C3-C4-C6-C7 178°; C4-C6-C7-O8 118°; C6-C7-O9-H21 180° | 2.5
- 4: C1-O2-C3-C4 -82°; O2-C3-C4-C5 -176°; C3-C4-C6-C7 75°; C4-C6-C7-O8 42°; C6-C7-O9-H21 -178° | 2.7
- 5: C1-O2-C3-C4 178°; O2-C3-C4-C5 61°; C3-C4-C6-C7 70°; C4-C6-C7-O8 9°; C6-C7-O9-H21 -179° | 3.5

C=CC(=C)C#N

conformer: shape; energy above the lowest (kJ/mol)
- 1: C1-C2-C3-C4 180°; 0.0
- 2: C1-C2-C3-C4 35°; 13.6

CC(C)c1cnn(C(=O)CN2CCCN[C@@H]2C[C@@H](O)F)c1

conformer: shape | energy above the lowest (kJ/mol)
- 1: C1-C2-C4-C5 57°; N6-N7-C8-O9 -176°; N7-C8-C10-N11 77°; C8-C10-N11-C12 -128°; N15-C16-C17-C18 167°; C10 on N11 axial; C17 on C16 equatorial | 0.0
- 2: C1-C2-C4-C5 64°; N6-N7-C8-O9 -173°; N7-C8-C10-N11 73°; C8-C10-N11-C12 -133°; N15-C16-C17-C18 61°; C10 on N11 axial; C17 on C16 equatorial | 0.2
- 3: C1-C2-C4-C5 63°; N6-N7-C8-O9 -178°; N7-C8-C10-N11 104°; C8-C10-N11-C12 172°; N15-C16-C17-C18 68°; hydrogen bond O19-H···N15 1.90 Å | 6.5
- 4: C1-C2-C4-C5 59°; N6-N7-C8-O9 180°; N7-C8-C10-N11 -172°; C8-C10-N11-C12 165°; N15-C16-C17-C18 -179°; hydrogen bond O19-H···N11 1.91 Å | 12.9
- 5: C1-C2-C4-C5 59°; N6-N7-C8-O9 -180°; N7-C8-C10-N11 89°; C8-C10-N11-C12 37°; N15-C16-C17-C18 -37°; C10 on N11 axial; C17 on C16 equatorial; hydrogen bond N15-H···N6 2.17 Å; hydrogen bond O19-H···N15 2.08 Å | 15.1

FCCCCBr

- 1: F1-C2-C3-C4 60°; C2-C3-C4-C5 -179°; C3-C4-C5-Br6 -66° | 0.0
- 2: F1-C2-C3-C4 -56°; C2-C3-C4-C5 -55°; C3-C4-C5-Br6 -59° | 0.2
- 3: F1-C2-C3-C4 -63°; C2-C3-C4-C5 179°; C3-C4-C5-Br6 179° | 3.1
- 4: F1-C2-C3-C4 66°; C2-C3-C4-C5 -73°; C3-C4-C5-Br6 -65° | 4.5
- 5: F1-C2-C3-C4 70°; C2-C3-C4-C5 -68°; C3-C4-C5-Br6 -175° | 4.6

CC(C)c1cc(S(C)(=O)=O)on1

- 1: C1-C2-C4-C5 61°; C5-C6-S7-C8 121° | 0.0
- 2: C1-C2-C4-C5 174°; C5-C6-S7-C8 -121° | 1.6
- 3: C1-C2-C4-C5 118°; C5-C6-S7-C8 -179° | 12.3